Computed heats of reaction (gas phase, 298.15 K, ±0.6 kcal/mol)

| reaction | ΔH (kcal/mol) |
| --- | --- |
| C#CCS(=O)(=O)NCS + chlorine (ClCl) -> C#CC(Cl)S(=O)(=O)NCS + hydrogen chloride (Cl) | -21.8 |
| C#CCS(=O)(=O)NCS + methane (C) -> acetylene (C#C) + CCS(=O)(=O)NCS | 3.3 |
| C#CCS(=O)(=O)NCS + methane (C) -> propyne (C#CC) + CS(=O)(=O)NCS | -0.6 |
| C#CCS(=O)(=O)NCS + chlorine (ClCl) -> C#CCS(=O)(=O)NC(S)Cl + hydrogen chloride (Cl) | -26.3 |